Calculated bond lengths and angles (gas phase, atoms numbered as in the SMILES, hydrogens last):

**CC(=O)c1ccc2cc(CN)oc2c1**

bond,length (Å)
C1-C2,1.508
C2=O3,1.215
C2-C4,1.493
C4:C5,1.406
C5:C6,1.386
C6:C7,1.396
C7:C8,1.438
C8:C9,1.355
C9-C10,1.489
C10-N11,1.460
C9:O12,1.373
O12:C13,1.365
C13:C14,1.378
C14:C4,1.395
C13:C7,1.401

angle,value (degrees)
C1-C2-O3,120.7
C1-C2-C4,118.7
O3-C2-C4,120.6
C2-C4-C5,121.8
C2-C4-C14,117.6
C5-C4-C14,120.7
C4-C5-C6,121.6
C5-C6-C7,118.3
C6-C7-C8,135.8
C6-C7-C13,118.9
C8-C7-C13,105.3
C7-C8-C9,106.3
C8-C9-C10,132.8
C8-C9-O12,111.7

**CC(=O)c1ccc2cc(O)oc2c1**

bond,length (Å)
C1-C2,1.509
C2=O3,1.216
C2-C4,1.490
C4:C5,1.404
C5:C6,1.389
C6:C7,1.395
C7:C8,1.439
C8:C9,1.352
C9-O10,1.331
C9:O11,1.358
O11:C12,1.378
C12:C13,1.372
C13:C4,1.399
C12:C7,1.402

angle,value (degrees)
C1-C2-O3,120.7
C1-C2-C4,118.7
O3-C2-C4,120.6
C2-C4-C5,122.1
C2-C4-C13,117.5
C5-C4-C13,120.4
C4-C5-C6,121.9
C5-C6-C7,118.4
C6-C7-C8,135.5
C6-C7-C12,118.3
C8-C7-C12,106.2
C7-C8-C9,104.8
C8-C9-O10,130.4
C8-C9-O11,113.9

**CC(=O)c1ccc2cc([N+](=O)[O-])oc2c1**

bond,length (Å)
C1-C2,1.507
C2=O3,1.214
C2-C4,1.498
C4:C5,1.411
C5:C6,1.379
C6:C7,1.402
C7:C8,1.435
C8:C9,1.352
C9-N10,1.437
N10=O11,1.219
N10-O12,1.224
C9:O13,1.349
O13:C14,1.367
C14:C15,1.384
C15:C4,1.391
C14:C7,1.398

angle,value (degrees)
C1-C2-O3,121.2
C1-C2-C4,118.6
O3-C2-C4,120.2
C2-C4-C5,117.8
C2-C4-C15,121.2
C5-C4-C15,120.9
C4-C5-C6,121.8
C5-C6-C7,118.1
C6-C7-C8,135.4
C6-C7-C14,119.0
C8-C7-C14,105.7
C7-C8-C9,104.3
C8-C9-N10,129.0
C8-C9-O13,114.7

**CC(C)(C)c1cc2ccc(Br)cc2o1**

bond,length (Å)
C1-C2,1.532
C2-C3,1.532
C2-C4,1.525
C2-C5,1.495
C5:C6,1.355
C6:C7,1.440
C7:C8,1.396
C8:C9,1.387
C9:C10,1.399
C10-Br11,1.891
C10:C12,1.387
C12:C13,1.385
C13:O14,1.360
O14:C5,1.379
C13:C7,1.397

angle,value (degrees)
C1-C2-C3,109.5
C1-C2-C4,109.7
C1-C2-C5,109.3
C3-C2-C4,109.7
C3-C2-C5,109.3
C4-C2-C5,109.3
C2-C5-C6,133.2
C2-C5-O14,115.5
C6-C5-O14,111.2
C5-C6-C7,106.5
C6-C7-C8,135.8
C6-C7-C13,105.3
C8-C7-C13,118.9
C7-C8-C9,118.7

**CC(C)(C)c1cc2ccc(C(=O)O)cc2o1**

bond,length (Å)
C1-C2,1.525
C2-C3,1.532
C2-C4,1.532
C2-C5,1.495
C5:C6,1.357
C6:C7,1.438
C7:C8,1.399
C8:C9,1.383
C9:C10,1.405
C10-C11,1.479
C11=O12,1.206
C11-O13,1.352
C10:C14,1.394
C14:C15,1.381
C15:O16,1.363
O16:C5,1.375
C15:C7,1.398

angle,value (degrees)
C1-C2-C3,109.9
C1-C2-C4,109.8
C1-C2-C5,109.4
C3-C2-C4,109.5
C3-C2-C5,109.2
C4-C2-C5,109.2
C2-C5-C6,133.1
C2-C5-O16,115.5
C6-C5-O16,111.4
C5-C6-C7,106.5
C6-C7-C8,135.7
C6-C7-C15,105.3
C8-C7-C15,119.0
C7-C8-C9,118.3

**CC(C)(C)c1cc2ccc(C3CC3)cc2o1**

bond,length (Å)
C1-C2,1.525
C2-C3,1.532
C2-C4,1.532
C2-C5,1.495
C5:C6,1.355
C6:C7,1.441
C7:C8,1.395
C8:C9,1.387
C9:C10,1.406
C10-C11,1.484
C11-C12,1.508
C12-C13,1.498
C10:C14,1.395
C14:C15,1.382
C15:O16,1.364
O16:C5,1.378
C15:C7,1.396
C13-C11,1.508

angle,value (degrees)
C1-C2-C3,109.7
C1-C2-C4,109.7
C1-C2-C5,109.3
C3-C2-C4,109.4
C3-C2-C5,109.3
C4-C2-C5,109.4
C2-C5-C6,133.2
C2-C5-O16,115.5
C6-C5-O16,111.3
C5-C6-C7,106.5
C6-C7-C8,136.2
C6-C7-C15,105.4
C8-C7-C15,118.4
C7-C8-C9,118.4